Heats of reaction, computed (isolated molecules, 298.15 K, ±0.03 eV):

reaction: type; heat of reaction (eV); Gibbs energy of reaction (eV); log10 K
- CC(=O)OC1CCN(C)CC1 + water (O) = acetic acid (CC(=O)O) + CN1CCC(O)CC1: hydrolysis of the C(=O)-O bond; 0.188; 0.128; -2.2
- CC(=O)OC1CCN(C2CC2)CC1 + water (O) = acetic acid (CC(=O)O) + OC1CCN(C2CC2)CC1: hydrolysis of the C(=O)-O bond; 0.178; 0.107; -1.8
- CC(=O)OC1CCN(CN)CC1 + water (O) = acetic acid (CC(=O)O) + NCN1CCC(O)CC1: hydrolysis of the C(=O)-O bond; 0.071; 0.006; -0.1
- CC(=O)OC1CCN(N(C)C)CC1 + chlorine (ClCl) = CN(C)N1CCC(OC(=O)CCl)CC1 + hydrogen chloride (Cl): chlorination of a saturated carbon; -0.802; -0.746; 12.6
- CC(=O)OC1CCN(O)CC1 + chlorine (ClCl) = CC(=O)OC1CCN(O)C(Cl)C1 + hydrogen chloride (Cl): chlorination of a saturated carbon; -1.466; -1.427; 24.1